Computed bond lengths and angles (isolated molecules, atoms numbered as in the SMILES, hydrogens last):

**O=S(=O)(C1C[C@H]2CCCC[C@@H]2C1)[C@H]1NCCCS1**

| bond | length (Å) |
| --- | --- |
| O1=S2 | 1.440 |
| S2=O3 | 1.443 |
| S2-C4 | 1.779 |
| C4-C5 | 1.550 |
| C5-C6 | 1.525 |
| C6-C7 | 1.517 |
| C7-C8 | 1.530 |
| C8-C9 | 1.529 |
| C9-C10 | 1.530 |
| C10-C11 | 1.516 |
| C11-C12 | 1.525 |
| S2-C13 | 1.833 |
| C13-N14 | 1.435 |
| N14-C15 | 1.468 |
| C15-C16 | 1.519 |
| C16-C17 | 1.520 |
| C17-S18 | 1.812 |
| C12-C4 | 1.549 |
| S18-C13 | 1.796 |
| C11-C6 | 1.525 |

| angle | value (degrees) |
| --- | --- |
| O1-S2-O3 | 118.7 |
| O1-S2-C4 | 108.4 |
| O1-S2-C13 | 109.9 |
| O3-S2-C4 | 108.8 |
| O3-S2-C13 | 105.2 |
| C4-S2-C13 | 105.1 |
| S2-C4-C5 | 108.7 |
| S2-C4-C12 | 112.7 |
| C5-C4-C12 | 106.6 |
| C4-C5-C6 | 103.2 |
| C5-C6-C7 | 118.0 |
| C5-C6-C11 | 102.5 |
| C7-C6-C11 | 111.4 |
| C6-C7-C8 | 109.4 |

**O=S(=O)(C1C[C@H]2CCCC[C@@H]2C1)[C@@H]1NCCCS1**

| bond | length (Å) |
| --- | --- |
| O1=S2 | 1.440 |
| S2=O3 | 1.443 |
| S2-C4 | 1.780 |
| C4-C5 | 1.554 |
| C5-C6 | 1.524 |
| C6-C7 | 1.517 |
| C7-C8 | 1.530 |
| C8-C9 | 1.529 |
| C9-C10 | 1.530 |
| C10-C11 | 1.517 |
| C11-C12 | 1.526 |
| S2-C13 | 1.831 |
| C13-N14 | 1.435 |
| N14-C15 | 1.468 |
| C15-C16 | 1.519 |
| C16-C17 | 1.520 |
| C17-S18 | 1.812 |
| C12-C4 | 1.545 |
| S18-C13 | 1.796 |
| C11-C6 | 1.525 |

| angle | value (degrees) |
| --- | --- |
| O1-S2-O3 | 118.6 |
| O1-S2-C4 | 108.4 |
| O1-S2-C13 | 109.9 |
| O3-S2-C4 | 108.9 |
| O3-S2-C13 | 105.3 |
| C4-S2-C13 | 105.0 |
| S2-C4-C5 | 108.8 |
| S2-C4-C12 | 112.8 |
| C5-C4-C12 | 106.6 |
| C4-C5-C6 | 104.0 |
| C5-C6-C7 | 117.9 |
| C5-C6-C11 | 103.0 |
| C7-C6-C11 | 111.3 |
| C6-C7-C8 | 109.4 |